Reaction thermochemistry, calculated (gas phase, 298.15 K, from a machine-learned potential, ±0.02 eV):

reaction                                                                    type                                                                heat of reaction (eV)  ΔG (eV)  log10 K
CCC(Cl)NCF + hydrogen chloride (Cl) → CCCNCF + chlorine (ClCl)              reverse of the chlorination of a saturated carbon                   1.396                  1.353    -22.9
propane (CCC) + CNCF → CCCNCF + methane (C)                                 reverse of the exchange of groups with methane                      -0.188                 -0.131   2.2
CCC(Cl)NCN + hydrogen chloride (Cl) → CCCNCN + chlorine (ClCl)              reverse of the chlorination of a saturated carbon                   1.604                  1.572    -26.6
CCCNC(N)Cl + hydrogen chloride (Cl) → CCCNCN + chlorine (ClCl)              reverse of the chlorination of a saturated carbon                   1.635                  1.609    -27.2
CCCNC(Cl)N(C)C + hydrogen chloride (Cl) → CCCNCN(C)C + chlorine (ClCl)      reverse of the chlorination of a saturated carbon                   1.614                  1.582    -26.7
ethane (CC) + CCNCN(C)C → CCCNCN(C)C + methane (C)                          reverse of the exchange of groups with methane                      -0.111                 -0.083   1.4
OCNCCCCl + hydrogen chloride (Cl) → CCCNCO + chlorine (ClCl)                reverse of the chlorination of a saturated carbon                   1.278                  1.245    -21.0
ethane (CC) + CCNCO → CCCNCO + methane (C)                                  reverse of the exchange of groups with methane                      -0.112                 -0.084   1.4
CCCNCOC(=O)CCl + hydrogen chloride (Cl) → CCCNCOC(C)=O + chlorine (ClCl)    reverse of the chlorination of a saturated carbon                   1.001                  0.946    -16.0
CCCNC(Cl)OC(C)=O + hydrogen chloride (Cl) → CCCNCOC(C)=O + chlorine (ClCl)  reverse of the chlorination of a saturated carbon                   1.290                  1.245    -21.0
CCCNCS(C)=O + water (O) → CCCNCSC + hydrogen peroxide (OO)                  reverse of the oxidation of the sulfur atom with hydrogen peroxide  2.277                  2.203    -37.2
CCCNC(Cl)SC + hydrogen chloride (Cl) → CCCNCSC + chlorine (ClCl)            reverse of the chlorination of a saturated carbon                   1.416                  1.392    -23.5